## Isomers, calculated (isolated molecules, 298.15 K)

### C10H9Cl2NO2 (±1 kJ/mol)

isomer: ΔH relative to the lowest isomer listed (kJ/mol)
O=C(Cc1ccc(Cl)cc1)O/N=C\CCl: 2
O=C(Cc1ccc(Cl)cc1)O/N=C/CCl: 0

### C12H7F3 (±3 kJ/mol)

C#C[C@H]1C=C1c1ccc(C(F)(F)F)cc1: 73
C#CCC#Cc1ccc(C(F)(F)F)cc1: 15
C#CC=C=Cc1ccc(C(F)(F)F)cc1: 0

### C8H18Si2 (±1.9 kJ/mol)

C[Si](C)(C)/C(=C/[SiH3])C1CC1: 103
C[Si](C)(C)[C@H]1C[C@@H]1/C=C\[SiH3]: 88
C[Si](C)(C)C1=CCC[C@H]1[SiH3]: 0

### C8H16 (±0.8 kJ/mol)

C[C@@H]1CC[C@H](C)CC1: 8
C[C@@H]1CC[C@@H](C)CC1: 0

### C8H12O3S (±0.9 kJ/mol)

O=C(O)[C@H]1CC[C@@H]2CSCO[C@H]21: 7
O=C(O)[C@H]1CC[C@H]2CSCO[C@@H]21: 3
O=C(O)[C@H]1CC[C@H]2CSCO[C@H]21: 1
O=C(O)[C@H]1CC[C@@H]2CSCO[C@@H]21: 0

### C7H7F3O5 (±1 kJ/mol)

CC(=O)O[C@H]1COC(=O)[C@H]1OC(F)(F)F: 1
CC(=O)O[C@H]1COC(=O)[C@@H]1OC(F)(F)F: 0

### C8H12NOP (±0.9 kJ/mol)

CP(C)[C@H]1N[C@H]1c1ccco1: 6
CP(C)[C@H]1N[C@@H]1c1ccco1: 0

### C11H11F3O2S (±1.1 kJ/mol)

CS(=O)(=O)C/C=C\c1cccc(C(F)(F)F)c1: 7
CS(=O)(=O)C/C=C/c1cccc(C(F)(F)F)c1: 0